## Computed isomers (gas phase, 298.15 K)

### C6H9NO (±0.18 kcal/mol)

isomer,relative enthalpy (kcal/mol)
CC#CC/N=C/CO,0.0
CC#CC/N=C\CO,5.9

### C11H20O5 (±0.7 kcal/mol)

isomer,relative enthalpy (kcal/mol)
COC(=O)[C@]1(OCCCCO)CCCCO1,0.0
CCO[C@H]1C[C@@H](C(=O)O[C@H](O)CO)[C@@H]1CC,1.1
COCOC(=O)[C@H]1CCCC[C@@H](OC)CO1,18.6